# Conformers of N#C[C@H]1CC[C@@H]1CCO, calculated (gas phase, atoms numbered as in the SMILES, hydrogens last, from a machine-learned potential, ±0.4 kJ/mol)

| conformer | shape | ΔE (kJ/mol) |
| --- | --- | --- |
| 1 | C5-C6-C7-C8 -170°; C6-C7-C8-O9 70°; C7-C8-O9-H20 -151° | 0.0 |
| 2 | C5-C6-C7-C8 -172°; C6-C7-C8-O9 -63°; C7-C8-O9-H20 161° | 1.6 |
| 3 | C5-C6-C7-C8 75°; C6-C7-C8-O9 -62°; C7-C8-O9-H20 -177° | 3.6 |
| 4 | C5-C6-C7-C8 67°; C6-C7-C8-O9 61°; C7-C8-O9-H20 178° | 3.9 |
| 5 | C5-C6-C7-C8 -174°; C6-C7-C8-O9 179°; C7-C8-O9-H20 -179° | 4.2 |